Heats of reaction, calculated (isolated molecules, 298.15 K, machine-learned potential, ±3 kJ/mol)

reaction: ΔH (kJ/mol)
CC(=O)NCCCC#N + ClCl -> CC(=O)NCCC(Cl)C#N + Cl: -100
CC(=O)NCCCC#N + ClCl -> N#CCCCNC(=O)CCl + Cl: -113
CC(=O)NCCCC#N + O -> CC(=O)O + N#CCCCN: 26
CC(=O)NCCCC#N + O -> CC(=O)NCCCC(N)=O: -83
CC(=O)NCCCC#N + C -> CCC#N + CCNC(C)=O: 17
CC(=O)NCCCO -> CC(=O)NCCC=O + [H][H]: 66
CC(=O)NCCCO + O -> CC(=O)O + NCCCO: 19
CC(=O)NCCCO -> C=CCNC(C)=O + O: 44
CC(=O)NCCCO + ClCl -> O=C(CCl)NCCCO + Cl: -126
CC(=O)NCCCO + ClCl -> CC(=O)NCC(Cl)CO + Cl: -138
CC(=O)NCCCO + C -> CCCNC(C)=O + CO: 29
CC(=O)NCCCl + ClCl -> O=C(CCl)NCCCl + Cl: -111
CC(=O)NCCCl -> C=CNC(C)=O + Cl: 52
CC(=O)NCCCl + O -> CC(=O)NCCO + Cl: 22
CC(=O)NCCCl + C -> CCNC(C)=O + CCl: 22
CC(=O)NCCCl + O -> CC(=O)O + NCCCl: 25
CC(=O)NCCCl + ClCl -> CC(=O)NC(Cl)CCl + Cl: -122
CC(=O)NCCON=O + O -> CC(=O)O + NCCON=O: 26
CC(=O)NCCON=O + C -> CCNC(C)=O + CON=O: 28
CC(=O)NCCON=O + O -> CC(=O)NCCO + O=NO: 20
CC(=O)NCCON=O + C -> CCON=O + CNC(C)=O: 22
CC(=O)NCCON=O + ClCl -> CC(=O)NCC(Cl)ON=O + Cl: -128
CC(=O)NCCON=O + ClCl -> CC(=O)NC(Cl)CON=O + Cl: -117
CC(=O)OCCC(N)=O + O -> CC(=O)O + NC(=O)CCO: 7
CC(=O)OCCC(N)=O + ClCl -> NC(=O)CCOC(=O)CCl + Cl: -97
CC(=O)OCCC(N)=O + ClCl -> CC(=O)OCC(Cl)C(N)=O + Cl: -116
CC(=O)OCCC(N)=O + C -> CCC(N)=O + COC(C)=O: 22
CC(=O)OCCC(N)=O + O -> CC(=O)OCCC(=O)O + N: 5
CC(=O)OCCC1CO1 + O -> CC(=O)OCCC(O)CO: -95
CC(=O)OCCC1CO1 + C -> CC + O=COCCC1CO1: 42
CC(=O)OCCC1CO1 + C -> CC1CO1 + CCOC(C)=O: 9
CC(=O)OCCC1CO1 + O -> CC(=O)O + OCCC1CO1: 14
CC(=O)OCCC1CO1 + ClCl -> CC(=O)OC(Cl)CC1CO1 + Cl: -127
CC(=O)OCCC1CO1 + ClCl -> CC(=O)OCCC1OC1Cl + Cl: -129